**Calculated torsional profiles (isolated molecules, the rest relaxed at each angle, atoms numbered as in the SMILES, hydrogens last, ±0.004 eV)**

O=C(S)CF

{"o1_c2_c4_f5_angle_degrees": -150, "energy_ev": 0.043}
{"o1_c2_c4_f5_angle_degrees": -120, "energy_ev": 0.130}
{"o1_c2_c4_f5_angle_degrees": -90, "energy_ev": 0.175}
{"o1_c2_c4_f5_angle_degrees": -60, "energy_ev": 0.169}
{"o1_c2_c4_f5_angle_degrees": -30, "energy_ev": 0.119}
{"o1_c2_c4_f5_angle_degrees": 0, "energy_ev": 0.101}
{"o1_c2_c4_f5_angle_degrees": 30, "energy_ev": 0.119}
{"o1_c2_c4_f5_angle_degrees": 60, "energy_ev": 0.169}
{"o1_c2_c4_f5_angle_degrees": 90, "energy_ev": 0.175}
{"o1_c2_c4_f5_angle_degrees": 120, "energy_ev": 0.130}
{"o1_c2_c4_f5_angle_degrees": 150, "energy_ev": 0.043}
{"o1_c2_c4_f5_angle_degrees": 180, "energy_ev": 0.000}

O=[N+]([O-])/C=C/c1ccccc1

{"o1_n2_c4_c5_angle_degrees": -150, "energy_ev": 0.047}
{"o1_n2_c4_c5_angle_degrees": -120, "energy_ev": 0.176}
{"o1_n2_c4_c5_angle_degrees": -90, "energy_ev": 0.275}
{"o1_n2_c4_c5_angle_degrees": -60, "energy_ev": 0.177}
{"o1_n2_c4_c5_angle_degrees": -30, "energy_ev": 0.048}
{"o1_n2_c4_c5_angle_degrees": 0, "energy_ev": 0.000}
{"o1_n2_c4_c5_angle_degrees": 30, "energy_ev": 0.048}
{"o1_n2_c4_c5_angle_degrees": 60, "energy_ev": 0.177}
{"o1_n2_c4_c5_angle_degrees": 90, "energy_ev": 0.275}
{"o1_n2_c4_c5_angle_degrees": 120, "energy_ev": 0.176}
{"o1_n2_c4_c5_angle_degrees": 150, "energy_ev": 0.047}
{"o1_n2_c4_c5_angle_degrees": 180, "energy_ev": 0.000}